## Computed proton affinities (gas phase, 298.15 K, from a machine-learned potential, ±0.03 eV)

### CC(=O)Nc1cccc(NC(=O)CCO)c1

ion formed,atom,proton affinity (eV)
CC(=[OH+])Nc1cccc(NC(=O)CCO)c1,O,9.674
CC(=O)Nc1cccc(NC(=[OH+])CCO)c1,O,9.628

### CC(=O)Nc1cccc(NC(=O)CN(C)C)c1

ion formed,atom,proton affinity (eV)
CC(=O)Nc1cccc(NC(=O)C[NH+](C)C)c1,N,9.982
CC(=O)Nc1cccc(NC(=[OH+])CN(C)C)c1,O,9.767
CC(=[OH+])Nc1cccc(NC(=O)CN(C)C)c1,O,9.395

### CC(=O)Nc1cccc(NC(=O)CO)c1

ion formed,atom,proton affinity (eV)
CC(=[OH+])Nc1cccc(NC(=O)CO)c1,O,9.612
CC(=O)Nc1cccc(NC(=[OH+])CO)c1,O,9.311

### CC(=O)Nc1cccc(NC(=O)CS(C)(=O)=O)c1

ion formed,atom,proton affinity (eV)
CC(=[OH+])Nc1cccc(NC(=O)CS(C)(=O)=O)c1,O,9.278
CC(=O)Nc1cccc(NC(=[OH+])CS(C)(=O)=O)c1,O,9.204

### CC(=O)Nc1cccc(NC(=O)CS)c1

ion formed,atom,proton affinity (eV)
CC(=[OH+])Nc1cccc(NC(=O)CS)c1,O,9.449
CC(=O)Nc1cccc(NC(=[OH+])CS)c1,O,9.298
CC(=O)Nc1cccc(NC(=O)C[SH2+])c1,S,8.602

### CC(=O)OCC(=O)Nc1cccc(C(=O)O)c1

ion formed,atom,proton affinity (eV)
CC(=O)OCC(=[OH+])Nc1cccc(C(=O)O)c1,O,9.233
CC(=O)OCC(=O)Nc1cccc(C(O)=[OH+])c1,O,8.828

### CC(=O)OCC(=O)Nc1cccc(C(C)(C)C)c1

ion formed,atom,proton affinity (eV)
CC(=O)OCC(=[OH+])Nc1cccc(C(C)(C)C)c1,O,9.434

### CC(=O)OCC(=O)Nc1cccc(C)c1

ion formed,atom,proton affinity (eV)
CC(=O)OCC(=[OH+])Nc1cccc(C)c1,O,9.397